**Calculated vibrations (gas phase, harmonic)**

O=C(Nc1ccccc1)[C@H]1CCC[C@H]2NC[C@@H]3NCN[C@@H]3[C@H]21, C17H24N4O:

Frequencies (harmonic, cm-1): 16, 26, 44, 68, 93, 126, 126, 160, 165, 185, 226, 259, 264, 288, 321, 336, 358, 370, 375, 407, 414, 474, 492, 518, 541, 562, 584, 595, 612, 626, 660, 703, 708, 732, 765, 774, 783, 823, 837, 845, 847, 869, 888, 907, 918, 921, 935, 939, 956, 966, 982, 988, 1004, 1015, 1024, 1044, 1051, 1057, 1063, 1089, 1107, 1109, 1113, 1130, 1143, 1147, 1159, 1172, 1181, 1194, 1199, 1204, 1222, 1242, 1244, 1269, 1278, 1292, 1297, 1310, 1328, 1332, 1337, 1348, 1352, 1354, 1358, 1365, 1380, 1388, 1397, 1407, 1414, 1417, 1445, 1456, 1472, 1493, 1496, 1497, 1507, 1514, 1534, 1554, 1566, 1645, 1653, 1746, 2929, 2937, 3001, 3008, 3017, 3028, 3034, 3046, 3050, 3063, 3079, 3079, 3084, 3092, 3098, 3163, 3184, 3194, 3208, 3254, 3506, 3538, 3575, 3620
Zero-point energy: 1060.3 kJ/mol
Entropy at 298.15 K (vibrations below 60 cm^-1 counted as 60): 573.1 J/(mol K)
Rotational constants (GHz): 0.536, 0.182, 0.154

CSc1nc2ccc(Br)cc2[nH]1, C8H7BrN2S:

Frequencies (harmonic, cm-1): 43, 79, 120, 144, 173, 188, 265, 269, 319, 351, 401, 431, 445, 503, 600, 625, 690, 691, 740, 761, 827, 837, 857, 925, 961, 978, 989, 1006, 1072, 1140, 1178, 1244, 1284, 1296, 1351, 1361, 1409, 1464, 1478, 1483, 1494, 1523, 1626, 1663, 3067, 3169, 3174, 3205, 3212, 3219, 3671
Zero-point energy: 358.9 kJ/mol
Entropy at 298.15 K (vibrations below 60 cm^-1 counted as 60): 443.3 J/(mol K)
Rotational constants (GHz): 2.692, 0.217, 0.201

O=C(O)C[C@H](Cl)[C@@H]1CO1, C5H7ClO3:

Frequencies (harmonic, cm-1): 43, 70, 84, 144, 186, 266, 320, 405, 464, 525, 551, 647, 666, 736, 827, 878, 906, 978, 1002, 1009, 1099, 1148, 1165, 1169, 1184, 1217, 1286, 1294, 1304, 1366, 1442, 1446, 1468, 1540, 1824, 3051, 3111, 3124, 3130, 3152, 3221, 3768
Zero-point energy: 318.3 kJ/mol
Entropy at 298.15 K (vibrations below 60 cm^-1 counted as 60): 402.7 J/(mol K)
Rotational constants (GHz): 1.921, 0.927, 0.730

FC(F)(F)[C@H]1CCCCN[C@H]1Sc1ccnnn1, C10H13F3N4S:

Frequencies (harmonic, cm-1): 26, 45, 52, 86, 103, 122, 140, 161, 183, 199, 237, 271, 288, 330, 335, 382, 404, 421, 443, 484, 496, 507, 546, 572, 600, 682, 688, 733, 763, 765, 788, 790, 845, 850, 902, 916, 930, 973, 976, 993, 1006, 1020, 1062, 1086, 1096, 1111, 1148, 1153, 1172, 1188, 1198, 1211, 1220, 1257, 1275, 1286, 1290, 1308, 1314, 1354, 1362, 1368, 1381, 1404, 1408, 1423, 1441, 1490, 1497, 1506, 1516, 1526, 1546, 1595, 2961, 3036, 3040, 3052, 3074, 3081, 3083, 3087, 3104, 3120, 3199, 3215, 3537
Zero-point energy: 627.0 kJ/mol
Entropy at 298.15 K (vibrations below 60 cm^-1 counted as 60): 536.7 J/(mol K)
Rotational constants (GHz): 0.602, 0.259, 0.219

FC(F)(F)[C@H]1CCCCN[C@@H]1Sc1ccnnn1, C10H13F3N4S:

Frequencies (harmonic, cm-1): 29, 48, 53, 80, 105, 127, 153, 161, 174, 199, 234, 267, 300, 318, 324, 335, 405, 428, 453, 477, 497, 542, 546, 570, 628, 681, 698, 741, 744, 760, 767, 790, 827, 850, 880, 893, 908, 972, 979, 1004, 1006, 1019, 1060, 1071, 1086, 1106, 1152, 1155, 1171, 1191, 1196, 1215, 1242, 1253, 1280, 1287, 1300, 1306, 1317, 1353, 1373, 1385, 1396, 1408, 1411, 1425, 1437, 1488, 1494, 1508, 1515, 1524, 1545, 1595, 2979, 3040, 3045, 3055, 3057, 3083, 3092, 3094, 3111, 3122, 3200, 3215, 3563
Zero-point energy: 627.2 kJ/mol
Entropy at 298.15 K (vibrations below 60 cm^-1 counted as 60): 537.4 J/(mol K)
Rotational constants (GHz): 0.762, 0.218, 0.205